# Calculated bond strengths (isolated molecules, 298.15 K, some bonds left out, machine-learned potential, ±0.5 kcal/mol)

## Cc1coc(F)n1

bond: radicals formed; bond dissociation enthalpy (kcal/mol)
C-C: [CH3] (methyl radical) + Fc1n[c]co1; 112.8
C-F: Cc1co[c]n1 + [F] (fluorine atom); 131.3
C-H: [CH2]c1coc(F)n1 + [H] (hydrogen atom); 90.8
C-H: Cc1[c]oc(F)n1 + [H] (hydrogen atom); 122.3

## C=CC(O)C=CC=O

C-C: [CH]=C (vinyl radical) + O=CC=C[CH]O; 69.5
C-O: C=C[CH]C=CC=O + [OH] (hydroxyl radical); 68.4
C-C: C=C[CH]O + [CH]=CC=O; 83.2
C-C: [CH]=CC(O)C=C + [CH]=O (formyl radical); 98.2
C-H: [CH]=CC(O)C=CC=O + [H] (hydrogen atom); 111.9
C-H: C=[C]C(O)C=CC=O + [H] (hydrogen atom); 110.4
C-H: C=C[C](O)C=CC=O + [H] (hydrogen atom); 67.4
O-H: C=CC([O])C=CC=O + [H] (hydrogen atom); 108.2
C-H: C=CC(O)[C]=CC=O + [H] (hydrogen atom); 109.5
C-H: C=CC(O)C=[C]C=O + [H] (hydrogen atom); 110.6
C-H: C=CC(O)C=C[C]=O + [H] (hydrogen atom); 90.4

## c1cc(C2CC2)[nH]n1

C-C: [c]1ccn[nH]1 + [CH]1CC1; 119.7
C-H: [c]1cc(C2CC2)[nH]n1 + [H] (hydrogen atom); 116.8
C-H: [c]1cn[nH]c1C1CC1 + [H] (hydrogen atom); 120.3
C-H: c1cc([C]2CC2)[nH]n1 + [H] (hydrogen atom); 97.9
C-H: [CH]1CC1c1ccn[nH]1 + [H] (hydrogen atom); 108.4
N-H: C1=N[N]C(C2CC2)=C1 + [H] (hydrogen atom); 102.3

## CSCOC(=O)C(O)S

C-S: [CH3] (methyl radical) + O=C(OC[S])C(O)S; 73.6
C-S: C[S] + [CH2]OC(=O)C(O)S; 72.4
C-O: CSC[O] + O=[C]C(O)S; 98.1
C-C: CSCO[C]=O + O[CH]S; 84.8
C-O: CSCOC(=O)[CH]S + [OH] (hydroxyl radical); 79.8
C-S: CSCOC(=O)[CH]O + [SH] (sulfanyl radical); 58.8
C-H: [CH2]SCOC(=O)C(O)S + [H] (hydrogen atom); 94.4
C-H: CS[CH]OC(=O)C(O)S + [H] (hydrogen atom); 96.7
C-H: CSCOC(=O)[C](O)S + [H] (hydrogen atom); 82.4
O-H: CSCOC(=O)C([O])S + [H] (hydrogen atom); 105.9
S-H: CSCOC(=O)C(O)[S] + [H] (hydrogen atom); 88.3

## CCCC(=O)CN(C)C

C-C: [CH3] (methyl radical) + [CH2]CC(=O)CN(C)C; 89.8
C-C: [CH2]C (ethyl radical) + [CH2]C(=O)CN(C)C; 82.8
C-C: [CH2]CC + CN(C)C[C]=O; 82.5
C-C: CCC[C]=O + [CH2]N(C)C; 74.6
C-N: [CH2]C(=O)CCC + C[N]C; 73.1
C-N: CCCC(=O)C[N]C + [CH3] (methyl radical); 78.6
C-H: [CH2]CCC(=O)CN(C)C + [H] (hydrogen atom); 101.6
C-H: C[CH]CC(=O)CN(C)C + [H] (hydrogen atom); 98.7
C-H: CC[CH]C(=O)CN(C)C + [H] (hydrogen atom); 91.3
C-H: CCCC(=O)[CH]N(C)C + [H] (hydrogen atom); 78.5
C-H: [CH2]N(C)CC(=O)CCC + [H] (hydrogen atom); 93.4

## C=CCC(C)C

C-C: [CH]=C (vinyl radical) + [CH2]C(C)C; 100.6
C-C: [CH2]C=C (allyl radical) + C[CH]C (isopropyl radical); 73.4
C-C: C=CC[CH]C + [CH3] (methyl radical); 88.8
C-H: [CH]=CCC(C)C + [H] (hydrogen atom); 111.1
C-H: C=[C]CC(C)C + [H] (hydrogen atom); 107.6
C-H: C=C[CH]C(C)C + [H] (hydrogen atom); 85.8
C-H: C=CC[C](C)C + [H] (hydrogen atom); 97.3
C-H: [CH2]C(C)CC=C + [H] (hydrogen atom); 101.8

## COC1CCCC1C

C-O: [CH3] (methyl radical) + CC1CCCC1[O]; 82.5
C-O: C[O] (methoxy radical) + CC1[CH]CCC1; 84.2
C-C: COC1[CH]CCC1 + [CH3] (methyl radical); 87.6
C-H: [CH2]OC1CCCC1C + [H] (hydrogen atom); 95.4
C-H: CO[C]1CCCC1C + [H] (hydrogen atom); 94.0
C-H: COC1[CH]CCC1C + [H] (hydrogen atom); 97.4
C-H: COC1C[CH]CC1C + [H] (hydrogen atom); 96.2
C-H: COC1CC[CH]C1C + [H] (hydrogen atom); 96.8
C-H: COC1CCC[C]1C + [H] (hydrogen atom); 95.1
C-H: [CH2]C1CCCC1OC + [H] (hydrogen atom); 101.7

## COCCC(=O)CO

C-O: [CH3] (methyl radical) + [O]CCC(=O)CO; 85.0
C-O: C[O] (methoxy radical) + [CH2]CC(=O)CO; 86.4
C-C: [CH2]OC + [CH2]C(=O)CO; 81.6
C-C: [CH2]COC + O=[C]CO; 87.9
C-C: COCC[C]=O + [CH2]O; 83.4
C-O: [CH2]C(=O)CCOC + [OH] (hydroxyl radical); 90.6
C-H: [CH2]OCCC(=O)CO + [H] (hydrogen atom); 96.8
C-H: CO[CH]CC(=O)CO + [H] (hydrogen atom); 95.1
C-H: COC[CH]C(=O)CO + [H] (hydrogen atom); 93.4
C-H: COCCC(=O)[CH]O + [H] (hydrogen atom); 81.0
O-H: COCCC(=O)C[O] + [H] (hydrogen atom); 108.2